## Computed effects of one substituent (gas phase, 298.15 K, ±2 kJ/mol)

### Bond dissociation enthalpy

| substituent | molecule | product | bond dissociation enthalpy (kJ/mol) |
| --- | --- | --- | --- |
| 2-thienyl | O=CN(Cc1cccs1)CC1CO1 | O=CN([CH]c1cccs1)CC1CO1 + [H] | 356 |
| 4-fluorophenyl | O=CN(Cc1ccc(F)cc1)CC1CO1 | O=CN([CH]c1ccc(F)cc1)CC1CO1 + [H] | 368 |
| hydroxymethyl | O=CN(CCO)CC1CO1 | O=CN([CH]CO)CC1CO1 + [H] | 385 |
| methylthio | CSCN(C=O)CC1CO1 | CS[CH]N(C=O)CC1CO1 + [H] | 389 |
| H | CN(C=O)CC1CO1 | [CH2]N(C=O)CC1CO1 + [H] | 394 |
| cyclopropyl | O=CN(CC1CC1)CC1CO1 | O=CN([CH]C1CC1)CC1CO1 + [H] | 394 |
| benzyl | O=CN(CCc1ccccc1)CC1CO1 | O=CN([CH]Cc1ccccc1)CC1CO1 + [H] | 399 |
| trifluoromethyl | O=CN(CC1CO1)CC(F)(F)F | O=CN([CH]C(F)(F)F)CC1CO1 + [H] | 402 |

### Deprotonation enthalpy

| substituent | molecule | product | deprotonation enthalpy (kJ/mol) |
| --- | --- | --- | --- |
| 4-(trifluoromethyl)phenyl | N#CCCC(=O)Cc1ccc(C(F)(F)F)cc1 | N#CCCC(=O)[CH-]c1ccc(C(F)(F)F)cc1 | 1382 |
| 4-fluorophenyl | N#CCCC(=O)Cc1ccc(F)cc1 | N#CCCC(=O)[CH-]c1ccc(F)cc1 | 1410 |
| methylsulfinyl | CS(=O)CC(=O)CCC#N | CS(=O)[CH-]C(=O)CCC#N | 1412 |
| propynyl | CC#CCC(=O)CCC#N | CC#C[CH-]C(=O)CCC#N | 1432 |
| trimethylsilyl | C[Si](C)(C)CC(=O)CCC#N | C[Si](C)(C)[CH-]C(=O)CCC#N | 1453 |
| methyl | CCC(=O)CCC#N | C[CH-]C(=O)CCC#N | 1487 |
| H | CC(=O)CCC#N | [CH2-]C(=O)CCC#N | 1490 |